**Computed deprotonation enthalpies (gas phase, 298.15 K, ±0.5 kcal/mol)**

CC(=O)CS(=O)(=O)NC[N+](=O)[O-]

ion formed: atom; deprotonation enthalpy (kcal/mol)
CC(=O)CS(=O)(=O)[N-]C[N+](=O)[O-]: N; 325.1
CC(=O)[CH-]S(=O)(=O)NC[N+](=O)[O-]: C; 332.5
CC(=O)CS(=O)(=O)N[CH-][N+](=O)[O-]: C; 335.6

CC(=O)NCNS(=O)(=O)CC#N

CC(=O)NC[N-]S(=O)(=O)CC#N: N; 329.5
CC(=O)NCNS(=O)(=O)[CH-]C#N: C; 330.7
CC(=O)[N-]CNS(=O)(=O)CC#N: N; 335.0
[CH2-]C(=O)NCNS(=O)(=O)CC#N: C; 353.0

CC(=O)NCNS(=O)(=O)CC(C)(C)C

CC(=O)NC[N-]S(=O)(=O)CC(C)(C)C: N; 338.5
CC(=O)[N-]CNS(=O)(=O)CC(C)(C)C: N; 344.4
CC(=O)NCNS(=O)(=O)[CH-]C(C)(C)C: C; 359.6
[CH2-]C(=O)NCNS(=O)(=O)CC(C)(C)C: C; 362.9

CC(=O)NCNS(=O)(=O)CC(C)C

CC(=O)NC[N-]S(=O)(=O)CC(C)C: N; 338.9
CC(=O)[N-]CNS(=O)(=O)CC(C)C: N; 344.1
CC(=O)NCNS(=O)(=O)[CH-]C(C)C: C; 359.7
[CH2-]C(=O)NCNS(=O)(=O)CC(C)C: C; 361.2

CC(=O)NCNS(=O)(=O)CC(F)(F)F

CC(=O)NC[N-]S(=O)(=O)CC(F)(F)F: N; 330.5
CC(=O)[N-]CNS(=O)(=O)CC(F)(F)F: N; 338.3
CC(=O)NCNS(=O)(=O)[CH-]C(F)(F)F: C; 340.7
[CH2-]C(=O)NCNS(=O)(=O)CC(F)(F)F: C; 356.7

CC(=O)NCNS(=O)(=O)CC=O

CC(=O)NCNS(=O)(=O)[CH-]C=O: C; 328.3
CC(=O)NC[N-]S(=O)(=O)CC=O: N; 331.1
CC(=O)[N-]CNS(=O)(=O)CC=O: N; 336.5
[CH2-]C(=O)NCNS(=O)(=O)CC=O: C; 355.1

CC(=O)NCNS(=O)(=O)CCN

CC(=O)NC[N-]S(=O)(=O)CCN: N; 336.8
CC(=O)[N-]CNS(=O)(=O)CCN: N; 343.3
CC(=O)NCNS(=O)(=O)[CH-]CN: C; 357.4
[CH2-]C(=O)NCNS(=O)(=O)CCN: C; 361.6

CC(=O)NCNS(=O)(=O)CCO

CC(=O)NC[N-]S(=O)(=O)CCO: N; 332.3
CC(=O)[N-]CNS(=O)(=O)CCO: N; 335.3
CC(=O)NCNS(=O)(=O)[CH-]CO: C; 354.3
[CH2-]C(=O)NCNS(=O)(=O)CCO: C; 359.0

CC(=O)NCNS(=O)(=O)CCc1ccccc1

CC(=O)[N-]CNS(=O)(=O)CCc1ccccc1: N; 338.0
CC(=O)NC[N-]S(=O)(=O)CCc1ccccc1: N; 338.1
CC(=O)NCNS(=O)(=O)[CH-]Cc1ccccc1: C; 359.5
[CH2-]C(=O)NCNS(=O)(=O)CCc1ccccc1: C; 364.3

CC(=O)NCNS(=O)(=O)CCl

CC(=O)NC[N-]S(=O)(=O)CCl: N; 334.3
CC(=O)[N-]CNS(=O)(=O)CCl: N; 342.5
CC(=O)NCNS(=O)(=O)[CH-]Cl: C; 353.6
[CH2-]C(=O)NCNS(=O)(=O)CCl: C; 358.0

CC(=O)NCNS(=O)(=O)CF

CC(=O)NC[N-]S(=O)(=O)CF: N; 334.2
CC(=O)[N-]CNS(=O)(=O)CF: N; 339.3
[CH2-]C(=O)NCNS(=O)(=O)CF: C; 357.3
CC(=O)NCNS(=O)(=O)[CH-]F: C; 359.5

CC(=O)NCNS(=O)(=O)CN

CC(=O)NC[N-]S(=O)(=O)CN: N; 338.0
CC(=O)[N-]CNS(=O)(=O)CN: N; 345.3
CC(=O)NCNS(=O)(=O)[CH-]N: C; 363.4
[CH2-]C(=O)NCNS(=O)(=O)CN: C; 363.8